Oxime formation with NO by substituent (computed, gas phase, 298.15 K, ±2 kJ/mol)

{"substituent": "trimethylsilyl", "molecule": "C[Si](C)(C)C(=O)CC#N", "product": "C[Si](C)(C)C(CC#N)=NO + O", "reaction_enthalpy_kj_per_mol": -74}
{"substituent": "H", "molecule": "N#CCC=O", "product": "N#CCC=NO + O", "reaction_enthalpy_kj_per_mol": -61}
{"substituent": "trifluoromethyl", "molecule": "N#CCC(=O)C(F)(F)F", "product": "N#CCC(=NO)C(F)(F)F + O", "reaction_enthalpy_kj_per_mol": -60}
{"substituent": "cyanomethyl", "molecule": "N#CCC(=O)CC#N", "product": "N#CCC(CC#N)=NO + O", "reaction_enthalpy_kj_per_mol": -52}
{"substituent": "methyl", "molecule": "CC(=O)CC#N", "product": "CC(CC#N)=NO + O", "reaction_enthalpy_kj_per_mol": -49}
{"substituent": "benzyl", "molecule": "N#CCC(=O)Cc1ccccc1", "product": "N#CCC(Cc1ccccc1)=NO + O", "reaction_enthalpy_kj_per_mol": -49}
{"substituent": "4-cyanophenyl", "molecule": "N#CCC(=O)c1ccc(C#N)cc1", "product": "N#CCC(=NO)c1ccc(C#N)cc1 + O", "reaction_enthalpy_kj_per_mol": -49}